Calculated reaction enthalpies from bond strengths (isolated molecules, 298.15 K, bond dissociation enthalpies in kcal/mol, ±0.5 kcal/mol):

CC(C)(C#N)CCl + hydrogen bromide (Br) → CC(C#N)(CCl)CBr + hydrogen ([H][H]); broken C-H in CC(C)(C#N)CCl 103.9, Br-H in hydrogen bromide (Br) 87.2; formed C-Br in CC(C#N)(CCl)CBr 71.2, H-H in hydrogen ([H][H]) 104.1; ΔH 191.1 - 175.3 = 15.8 kcal/mol

OC1CCCC1Cl + hydrogen peroxide (OO) → OC1(O)CCCC1Cl + water (O); broken C-H in OC1CCCC1Cl 92.1, O-O in hydrogen peroxide (OO) 50.1; formed C-O in OC1(O)CCCC1Cl 97.3, H-O in water (O) 118.6; ΔH 142.2 - 215.9 = -73.7 kcal/mol